Conformers, computed (isolated molecules, atoms numbered as in the SMILES, hydrogens last, machine-learned potential, ±0.1 kcal/mol)

OCc1cccc(/C=C/[C@H]2CO2)c1

conformer: shape | relative energy (kcal/mol)
1: H14-O1-C2-C3 -57°; O1-C2-C3-C4 143°; C6-C7-C8-C9 178°; C8-C9-C10-C11 -70° | 0.00
2: H14-O1-C2-C3 -54°; O1-C2-C3-C4 -50°; C6-C7-C8-C9 -173°; C8-C9-C10-C11 -69° | 0.08
3: H14-O1-C2-C3 -56°; O1-C2-C3-C4 -45°; C6-C7-C8-C9 0°; C8-C9-C10-C11 -68° | 0.13
4: H14-O1-C2-C3 173°; O1-C2-C3-C4 -27°; C6-C7-C8-C9 9°; C8-C9-C10-C11 -67° | 1.09
5: H14-O1-C2-C3 173°; O1-C2-C3-C4 158°; C6-C7-C8-C9 -8°; C8-C9-C10-C11 -70° | 1.14

OCc1cccc(/C=C\[C@H]2CO2)c1

1: H14-O1-C2-C3 -58°; O1-C2-C3-C4 -46°; C6-C7-C8-C9 -143°; C8-C9-C10-C11 172° | 0.00
2: H14-O1-C2-C3 57°; O1-C2-C3-C4 48°; C6-C7-C8-C9 -139°; C8-C9-C10-C11 169° | 0.13
3: H14-O1-C2-C3 177°; O1-C2-C3-C4 -13°; C6-C7-C8-C9 -141°; C8-C9-C10-C11 173° | 0.83
4: H14-O1-C2-C3 175°; O1-C2-C3-C4 165°; C6-C7-C8-C9 40°; C8-C9-C10-C11 173° | 0.97
5: H14-O1-C2-C3 -44°; O1-C2-C3-C4 -93°; C6-C7-C8-C9 147°; C8-C9-C10-C11 -98° | 1.71

NC[C@@H]1C=C[C@@H](C(=O)O)C=C1

1: H12-N1-C2-C3 -58°; N1-C2-C3-C4 62°; C5-C6-C7-O8 4°; C6-C7-O9-H20 -180° | 0.00
2: H12-N1-C2-C3 73°; N1-C2-C3-C4 -171°; C5-C6-C7-O8 1°; C6-C7-O9-H20 -180° | 1.17
3: H12-N1-C2-C3 -177°; N1-C2-C3-C4 65°; C5-C6-C7-O8 5°; C6-C7-O9-H20 -180° | 1.27
4: H12-N1-C2-C3 -56°; N1-C2-C3-C4 -62°; C5-C6-C7-O8 4°; C6-C7-O9-H20 -180° | 1.31
5: H12-N1-C2-C3 56°; N1-C2-C3-C4 -173°; C5-C6-C7-O8 3°; C6-C7-O9-H20 -179° | 1.34

O=C(Cc1ccc(F)cc1)NCCO

1: O1-C2-C3-C4 180°; C2-C3-C4-C5 -88°; O1-C2-N11-C12 5°; C2-N11-C12-C13 -67°; N11-C12-C13-O14 85°; hydrogen bond O14-H···O1 1.85 Å | 0.00
2: O1-C2-C3-C4 -141°; C2-C3-C4-C5 50°; O1-C2-N11-C12 9°; C2-N11-C12-C13 82°; N11-C12-C13-O14 -52°; hydrogen bond O14-H···O1 2.10 Å | 0.63
3: O1-C2-C3-C4 -83°; C2-C3-C4-C5 66°; O1-C2-N11-C12 9°; C2-N11-C12-C13 -69°; N11-C12-C13-O14 85°; hydrogen bond O14-H···O1 1.86 Å | 1.21
4: O1-C2-C3-C4 -90°; C2-C3-C4-C5 -114°; O1-C2-N11-C12 14°; C2-N11-C12-C13 90°; N11-C12-C13-O14 62° | 1.66
5: O1-C2-C3-C4 84°; C2-C3-C4-C5 -59°; O1-C2-N11-C12 -4°; C2-N11-C12-C13 138°; N11-C12-C13-O14 59° | 2.13